Tautomers, calculated (gas phase, 298.15 K, machine-learned potential, ±0.4 kcal/mol)

{"tautomer_a": "C=C(O)NC1C=N1", "tautomer_b": "CC(=O)NC1C=N1", "delta_h_a_to_b_kcal_per_mol": -25.0, "delta_g_a_to_b_kcal_per_mol": -25.6}
{"tautomer_a": "CC(O)=NC1C=N1", "tautomer_b": "CC(=O)NC1C=N1", "delta_h_a_to_b_kcal_per_mol": -10.9, "delta_g_a_to_b_kcal_per_mol": -11.6}
{"tautomer_a": "C#CCC(CC(F)F)=NO", "tautomer_b": "C#CCC(CC(F)F)N=O", "delta_h_a_to_b_kcal_per_mol": 18.1, "delta_g_a_to_b_kcal_per_mol": 17.6}
{"tautomer_a": "N=C(O)C1=CC2CCC1C2", "tautomer_b": "NC(=O)C1=CC2CCC1C2", "delta_h_a_to_b_kcal_per_mol": -10.5, "delta_g_a_to_b_kcal_per_mol": -10.9}
{"tautomer_a": "C=CCC(=O)C=CO", "tautomer_b": "C=CCC(=O)CC=O", "delta_h_a_to_b_kcal_per_mol": 4.9, "delta_g_a_to_b_kcal_per_mol": 3.6}
{"tautomer_a": "CC=CC(=O)CC=O", "tautomer_b": "C=CCC(=O)CC=O", "delta_h_a_to_b_kcal_per_mol": 5.3, "delta_g_a_to_b_kcal_per_mol": 5.0}
{"tautomer_a": "CC=CC(=O)C=CO", "tautomer_b": "C=CCC(=O)CC=O", "delta_h_a_to_b_kcal_per_mol": 9.9, "delta_g_a_to_b_kcal_per_mol": 8.5}
{"tautomer_a": "C=CC=C(O)CC=O", "tautomer_b": "C=CCC(=O)CC=O", "delta_h_a_to_b_kcal_per_mol": -3.4, "delta_g_a_to_b_kcal_per_mol": -4.2}